Isomers of C16H29N3O2S, calculated (gas phase, 298.15 K, from a machine-learned potential, ±0.3 kcal/mol):

isomer: ΔH relative to the lowest isomer listed (kcal/mol)
O=C(C[C@H]1CCC[C@H](NO)C1)[C@@H]1CCN[C@H]2SCNCC[C@@H]21: 0.0
O=C(C[C@H]1CCC[C@@H](NO)C1)[C@H]1CCN[C@H]2SCNCC[C@H]21: 3.4
O=C(C[C@H]1CCC[C@H](NO)C1)[C@@H]1CCN[C@H]2SCNCC[C@H]21: 3.8